Computed electron affinities of radicals (isolated molecules, 298.15 K, machine-learned potential, ±0.4 kcal/mol):

radical	anion	electron affinity (kcal/mol)
O=C[C]1C2CC12	O=C[C-]1C2CC12	30.1
[O]CC1C2CC12	[O-]CC1C2CC12	45.1
[O]CC1C2C(C3CO3)C12	[O-]CC1C2C(C3CO3)C12	49.4